Calculated positions (pm) and forces (nN, ±0.014), one bond to hydrogen stretched or pressed. Atoms in the order of the SMILES, hydrogens last

molecule	bond	relaxed length (pm)	length (pm)	force on H, away from its neighbour (nN)	energy above the relaxed shape (zJ)
CC(=O)CSSCc1ccccc1	C1–H16	108.5	99.8	6.176	25
CC(C)CC=[N+]=[N-]	C2–H11	109.4	131.2	-5.960	80
CC(=O)CC/C(CC(C)=O)=N\O	C7–H20	109.2	142.1	-7.084	157

CC(=O)CSSCc1ccccc1:

C1: at (256.6, -179.8, -191.2); force (-4.285, -2.309, 3.200)
C2: at (203.7, -74.5, -97.7); force (-0.127, -0.063, 0.110)
O3: at (222.5, 43.6, -116.4); force (0.031, -0.023, -0.042)
C4: at (125.4, -120.2, 23.9); force (0.008, 0.028, 0.053)
S5: at (-7.3, -238.3, -14.8); force (-0.007, -0.001, 0.015)
S6: at (-108.9, -148.3, -165.7); force (0.003, 0.017, -0.001)
C7: at (-229.7, -41.9, -78.6); force (0.014, -0.008, -0.004)
C8: at (-165.1, 54.4, 15.9); force (0.006, -0.002, -0.026)
C9: at (-173.8, 33.6, 153.3); force (0.005, 0.017, 0.022)
C10: at (-107.7, 118.5, 241.8); force (0.014, -0.005, -0.023)
C11: at (-32.4, 224.6, 193.0); force (-0.021, -0.005, -0.007)
C12: at (-23.7, 246.1, 55.7); force (0.022, 0.000, 0.043)
C13: at (-89.6, 161.4, -32.2); force (-0.029, -0.008, 0.012)
H14: at (175.8, -213.5, -256.3); force (-0.046, -0.029, 0.102)
H15: at (292.5, -266.8, -136.6); force (-0.081, -0.038, 0.053)
H16: at (329.3, -140.4, -247.1); force (4.508, 2.438, -3.446)
H17: at (86.5, -33.5, 76.8); force (0.014, -0.030, -0.021)
H18: at (192.0, -176.6, 89.9); force (-0.013, 0.017, -0.020)
H19: at (-301.0, -106.1, -27.4); force (-0.009, -0.007, 0.002)
H20: at (-281.0, 9.4, -160.1); force (-0.001, 0.005, -0.001)
H21: at (-231.2, -49.9, 191.1); force (-0.012, -0.010, 0.000)
H22: at (-114.6, 101.2, 348.2); force (-0.008, -0.002, 0.015)
H23: at (19.6, 290.1, 261.5); force (0.009, 0.009, 0.000)
H24: at (36.0, 327.5, 17.3); force (-0.001, 0.007, -0.015)
H25: at (-79.9, 176.3, -138.9); force (0.005, 0.001, -0.020)

CC(C)CC=[N+]=[N-]:

C1: at (-140.4, -40.3, 141.0); force (0.081, 0.363, 0.185)
C2: at (-41.6, 32.2, 50.7); force (1.276, 4.211, 2.199)
C3: at (-104.4, 64.1, -84.2); force (0.069, 0.357, 0.155)
C4: at (85.2, -52.2, 34.0); force (0.120, 0.315, 0.171)
C5: at (195.3, 15.0, -42.5); force (0.006, -0.016, 0.019)
N6: at (212.5, -11.4, -168.1); force (0.005, -0.057, -0.150)
N7: at (226.1, -37.9, -278.4); force (-0.012, 0.030, 0.089)
H8: at (-170.8, -135.1, 96.0); force (0.048, -0.002, -0.079)
H9: at (-96.8, -62.0, 238.5); force (-0.012, -0.006, -0.025)
H10: at (-230.3, 19.3, 156.6); force (0.029, -0.030, -0.013)
H11: at (-7.1, 144.9, 108.4); force (-1.558, -5.116, -2.631)
H12: at (-35.2, 117.9, -149.0); force (-0.007, -0.025, 0.010)
H13: at (-193.8, 125.2, -72.1); force (0.027, -0.027, -0.004)
H14: at (-133.6, -28.0, -135.2); force (0.031, -0.051, 0.069)
H15: at (58.9, -145.8, -16.2); force (-0.072, 0.043, -0.009)
H16: at (123.4, -79.6, 132.6); force (-0.022, 0.004, -0.018)
H17: at (258.4, 92.5, -2.7); force (-0.011, 0.014, 0.032)

CC(=O)CC/C(CC(C)=O)=N\O:

C1: at (-40.8, -287.7, -4.9); force (-0.014, 0.008, 0.062)
C2: at (30.3, -167.2, 49.6); force (-0.038, -0.012, 0.010)
O3: at (143.3, -138.4, 15.6); force (0.016, 0.019, -0.005)
C4: at (-47.3, -83.3, 148.7); force (0.034, 0.000, -0.003)
C5: at (15.4, 53.2, 176.6); force (0.115, -0.088, -0.044)
C6: at (-15.5, 155.2, 70.8); force (-0.107, 0.535, -0.315)
C7: at (63.3, 159.3, -56.4); force (-0.555, 5.020, -2.376)
C8: at (15.7, 58.6, -159.9); force (0.005, 0.589, -0.271)
C9: at (111.0, 31.1, -272.7); force (0.019, -0.007, 0.014)
O10: at (-92.0, 3.7, -151.2); force (-0.007, -0.032, 0.100)
N11: at (-108.4, 242.9, 79.2); force (-0.052, 0.027, 0.099)
O12: at (-182.2, 229.9, 198.2); force (-0.032, -0.030, 0.021)
H13: at (-96.2, -339.4, 73.3); force (0.011, 0.014, -0.025)
H14: at (-112.7, -252.2, -78.9); force (-0.012, 0.004, -0.009)
H15: at (30.0, -354.8, -52.4); force (0.019, -0.023, -0.022)
H16: at (-150.0, -73.4, 113.4); force (-0.022, 0.002, -0.005)
H17: at (-51.8, -141.7, 241.2); force (0.006, 0.012, -0.003)
H18: at (123.6, 40.9, 182.5); force (-0.025, 0.006, 0.006)
H19: at (-20.8, 90.7, 271.9); force (-0.011, 0.027, -0.016)
H20: at (50.4, 287.7, -115.8); force (0.624, -6.427, 2.914)
H21: at (169.3, 141.7, -37.3); force (0.005, 0.407, -0.167)
H22: at (190.8, -32.1, -233.4); force (0.022, -0.031, -0.011)
H23: at (59.8, -20.8, -353.1); force (0.012, 0.005, 0.031)
H24: at (156.3, 123.2, -309.2); force (-0.027, -0.017, 0.024)
H25: at (-244.5, 302.6, 190.5); force (0.014, -0.009, -0.008)